Conformers of CP(C)[C@H]1CN[C@@H](C(=O)O)N[C@@H]1OCCl, computed (gas phase, atoms numbered as in the SMILES, hydrogens last, machine-learned potential, ±0.4 kJ/mol)

| conformer | shape | energy above the lowest (kJ/mol) |
| --- | --- | --- |
| 1 | C1-P2-C4-C5 176°; N6-C7-C8-O9 152°; C7-C8-O10-H27 7°; N11-C12-O13-C14 80°; C12-O13-C14-Cl15 82°; P2 on C4 equatorial; C8 on C7 axial; O13 on C12 equatorial; hydrogen bond O10-H···N6 2.02 Å | 0.0 |
| 2 | C1-P2-C4-C5 167°; N6-C7-C8-O9 152°; C7-C8-O10-H27 8°; N11-C12-O13-C14 -36°; C12-O13-C14-Cl15 -78°; P2 on C4 equatorial; C8 on C7 axial; O13 on C12 equatorial; hydrogen bond O10-H···N6 2.01 Å | 3.3 |
| 3 | C1-P2-C4-C5 154°; N6-C7-C8-O9 -88°; C7-C8-O10-H27 1°; N11-C12-O13-C14 97°; C12-O13-C14-Cl15 -71°; P2 on C4 axial; C8 on C7 equatorial; O13 on C12 axial; hydrogen bond O10-H···N11 2.04 Å | 3.5 |
| 4 | C1-P2-C4-C5 65°; N6-C7-C8-O9 -161°; C7-C8-O10-H27 -1°; N11-C12-O13-C14 146°; C12-O13-C14-Cl15 -75°; P2 on C4 axial; C8 on C7 equatorial; O13 on C12 axial; hydrogen bond O10-H···N6 1.96 Å | 6.4 |
| 5 | C1-P2-C4-C5 165°; N6-C7-C8-O9 -29°; C7-C8-O10-H27 177°; N11-C12-O13-C14 150°; C12-O13-C14-Cl15 -74°; P2 on C4 axial; C8 on C7 equatorial; O13 on C12 axial | 8.1 |